# Calculated enthalpies of homolysis (isolated molecules, 298.15 K, ±0.5 kcal/mol)

## COc1ccc2cc(SC)oc2c1

bond: radicals formed; enthalpy of homolysis (kcal/mol)
- C-S: COc1ccc2cc([S])oc2c1 + methyl radical ([CH3]); 58.9
- C-O: methyl radical ([CH3]) + CSc1cc2ccc([O])cc2o1; 60.7
- C-S: COc1ccc2c[c]oc2c1 + C[S]; 94.1
- C-H: [CH2]Sc1cc2ccc(OC)cc2o1 + hydrogen atom ([H]); 95.8
- C-H: [CH2]Oc1ccc2cc(SC)oc2c1 + hydrogen atom ([H]); 98.2
- C-O: methoxy radical (C[O]) + CSc1cc2cc[c]cc2o1; 101.8
- C-H: COc1c[c]c2cc(SC)oc2c1 + hydrogen atom ([H]); 113.5
- C-H: COc1[c]cc2cc(SC)oc2c1 + hydrogen atom ([H]); 113.6
- C-H: COc1[c]c2oc(SC)cc2cc1 + hydrogen atom ([H]); 115.3
- C-H: COc1ccc2[c]c(SC)oc2c1 + hydrogen atom ([H]); 120.3

## C=CC(Br)N=C=O

- C-Br: C=C[CH]N=C=O + bromine atom ([Br]); 50.1
- C-N: C=C[CH]Br + [N]=C=O; 75.6
- C-H: C=C[C](Br)N=C=O + hydrogen atom ([H]); 80.7
- C-C: vinyl radical ([CH]=C) + O=C=N[CH]Br; 94.4
- C-H: C=[C]C(Br)N=C=O + hydrogen atom ([H]); 109.2
- C-H: [CH]=CC(Br)N=C=O + hydrogen atom ([H]); 112.9

## CC(C)c1cccc2cc[nH]c12

- C-C: methyl radical ([CH3]) + C[CH]c1cccc2cc[nH]c12; 75.0
- C-H: C[C](C)c1cccc2cc[nH]c12 + hydrogen atom ([H]); 86.7
- N-H: CC(C)c1cccc2c1[N]C=C2 + hydrogen atom ([H]); 90.6
- C-H: [CH2]C(C)c1cccc2cc[nH]c12 + hydrogen atom ([H]); 100.1
- C-C: isopropyl radical (C[CH]C) + [c]1cccc2cc[nH]c12; 101.0
- C-H: CC(C)c1[c]ccc2cc[nH]c12 + hydrogen atom ([H]); 112.2
- C-H: CC(C)c1c[c]cc2cc[nH]c12 + hydrogen atom ([H]); 112.8
- C-H: CC(C)c1cc[c]c2cc[nH]c12 + hydrogen atom ([H]); 113.2
- C-H: CC(C)c1cccc2c[c][nH]c12 + hydrogen atom ([H]); 118.5
- C-H: CC(C)c1cccc2[c]c[nH]c12 + hydrogen atom ([H]); 119.8

## NCc1cnc(O)cn1

- C-N: amino radical ([NH2]) + [CH2]c1cnc(O)cn1; 73.9
- C-H: N[CH]c1cnc(O)cn1 + hydrogen atom ([H]); 77.0
- C-C: [CH2]N + Oc1cn[c]cn1; 93.9
- O-H: NCc1cnc([O])cn1 + hydrogen atom ([H]); 94.3
- N-H: [NH]Cc1cnc(O)cn1 + hydrogen atom ([H]); 99.6
- C-H: NCc1cnc(O)[c]n1 + hydrogen atom ([H]); 107.7
- C-H: NCc1[c]nc(O)cn1 + hydrogen atom ([H]); 108.4
- C-O: NCc1cn[c]cn1 + hydroxyl radical ([OH]); 113.7